**Calculated bonds broken and formed (gas phase, 298.15 K, bond dissociation enthalpies in kcal/mol, ±0.5 kcal/mol)**

C#CCCC(Cl)CO + C (methane) → C#CCC (ethylacetylene) + CC(Cl)CO; broken C-C in C#CCCC(Cl)CO 78.7, C-H in C (methane) 104.7; formed C-C in C#CCC (ethylacetylene) 78.9, C-H in CC(Cl)CO 101.6; ΔH 183.4 - 180.5 = 2.9 kcal/mol